Computed isomers (gas phase, 298.15 K, ±0.3 kcal/mol):

C11H11ClFN5O3:

isomer	relative enthalpy (kcal/mol)
O/N=C\[C@@H]1CCc2nnoc2[C@@H]1[C@@](O)(F)c1ncc(Cl)[nH]1	1.4
O/N=C/[C@@H]1CCc2nnoc2[C@@H]1[C@@](O)(F)c1ncc(Cl)[nH]1	1.4
O/N=C/[C@@H]1CCc2nnoc2[C@@H]1[C@](O)(F)c1ncc(Cl)[nH]1	0.0
O/N=C/[C@@H]1CCc2nnoc2[C@H]1[C@](O)(F)c1ncc(Cl)[nH]1	0.1

C9H16O:

isomer	relative enthalpy (kcal/mol)
C[C@@H]1CCC[C@H](C2CC2)O1	0.0
C[C@@H]1CCC[C@@H](C2CC2)O1	2.3